## House of single atoms of Cl, Na and O, Na6Cl6O4, computed

Start (Å):
O (-4.01, -0.02, 0.01); Cl (-2.18, -0.00, 0.08); Na (-0.26, -0.02, -0.08); Cl (1.65, 0.04, -0.03); Na (3.54, 0.01, 0.01); Cl (4.03, 1.45, 0.12); Cl (4.05, 3.25, -0.01); Na (4.08, 5.18, 0.04); Cl (2.87, 6.44, 0.04); Cl (1.50, 7.87, 0.07); Na (0.28, 9.09, 0.01); O (-1.19, 8.28, -0.06); O (-2.51, 6.98, -0.02); Na (-3.91, 5.57, -0.17); Na (-4.02, 3.79, -0.02); O (-3.97, 1.85, -0.07)

Relaxed: Na6Cl6O4
Energy released: 1040 kcal/mol, ±2%

Relaxed positions (Å):
O (-5.96, 1.00, -0.84); Cl (-3.02, 3.30, -1.04); Na (-0.34, 3.48, -0.42); Cl (-0.06, 0.85, -0.05); Na (2.00, 1.60, 1.47); Cl (4.47, 1.96, 1.79); Cl (1.26, 4.18, 1.49); Na (4.03, 4.43, 1.35); Cl (3.82, 5.93, -0.94); Cl (3.75, 7.16, 1.29); Na (1.40, 6.47, 0.14); O (-0.40, 5.74, -1.22); O (-0.85, 6.77, -0.47); Na (-2.63, 5.80, -1.43); Na (-2.51, 0.84, -0.55); O (-5.02, 0.26, -0.65)

Heated to 2200 K, 1.5 ps at each temperature: Na6Cl6 and 2 O2

## Stick-man of single atoms of O and Si, Si9O10

Start (Å):
O (1.74, -0.17, -0.04); Si (0.87, 1.40, -0.02); O (-0.77, 1.43, -0.02); Si (-1.72, 0.02, 0.04); O (-0.78, -1.48, 0.04); Si (0.70, -1.45, -0.02); O (0.00, -3.46, -0.05); Si (0.04, -4.96, -0.00); O (-0.08, -6.65, -0.11); Si (-3.91, -0.26, 0.05); O (-2.79, -1.22, 0.07); Si (2.47, -2.85, -0.04); O (4.01, -2.57, 0.05); Si (-2.86, -11.18, -0.06); O (-1.94, -9.91, 0.05); Si (-1.22, -8.65, -0.09); O (1.24, -8.54, 0.00); Si (2.01, -9.88, 0.19); O (2.87, -11.23, -0.01)

Relaxed: Si9O10
Energy released: 520 kcal/mol, ±2%

Relaxed positions (Å):
O 0.24 -1.32 -0.81
Si -0.48 -0.03 -1.56
O -1.97 -0.01 -0.84
Si -2.77 -0.88 0.29
O -1.75 -2.10 0.72
Si -0.22 -2.42 0.30
O -0.09 -3.96 -0.29
Si 0.96 -5.00 0.45
O 2.16 -5.63 -0.57
Si -4.91 -0.66 0.91
O -4.19 -1.51 -0.34
Si 1.31 -3.17 1.93
O 2.01 -2.76 3.21
Si 0.77 -9.38 -1.99
O 0.72 -7.82 -1.43
Si 1.40 -7.04 -0.17
O 2.31 -8.11 0.64
Si 2.64 -9.73 0.47
O 1.76 -10.11 -0.88

Heated to 2200 K, 1.5 ps at each temperature: Si8O9 and SiO (silicon monoxide)